**Bond dissociation enthalpy by substituent, calculated (gas phase, 298.15 K, machine-learned potential, ±2 kJ/mol)**

substituent: molecule | product | bond dissociation enthalpy (kJ/mol)
- methylthio: CCc1cccc(NCSC)c1 | CCc1[c]c(NCSC)ccc1 + [H] | 468.7
- aminomethyl: CCc1cccc(NCCN)c1 | CCc1[c]c(NCCN)ccc1 + [H] | 470.3
- vinyl: C=CCNc1cccc(CC)c1 | C=CCNc1[c]c(CC)ccc1 + [H] | 470.6
- ethyl: CCCNc1cccc(CC)c1 | CCCNc1[c]c(CC)ccc1 + [H] | 470.6
- ethynyl: C#CCNc1cccc(CC)c1 | C#CCNc1[c]c(CC)ccc1 + [H] | 469.8
- phenyl: CCc1cccc(NCc2ccccc2)c1 | CCc1[c]c(NCc2ccccc2)ccc1 + [H] | 468.1
- methoxy: CCc1cccc(NCOC)c1 | CCc1[c]c(NCOC)ccc1 + [H] | 472.3
- isopropyl: CCc1cccc(NCC(C)C)c1 | CCc1[c]c(NCC(C)C)ccc1 + [H] | 469.1